Computed deprotonation enthalpies (gas phase, 298.15 K, from a machine-learned potential, ±2 kJ/mol)

N#CC1CC(=O)OC1=O

ion formed,atom,deprotonation enthalpy (kJ/mol)
N#C[C-]1CC(=O)OC1=O,C,1337.5
N#CC1[CH-]C(=O)OC1=O,C,1399.5

O=C(O)c1cocc1-c1ccccc1

ion formed,atom,deprotonation enthalpy (kJ/mol)
O=C([O-])c1cocc1-c1ccccc1,O,1413.3